**Computed isomers (gas phase, 298.15 K, ±0.4 kcal/mol)**

C5H5NO3

isomer: ΔH relative to the lowest isomer listed (kcal/mol)
CC(=O)[C@H]1C=C1[N+](=O)[O-]: 125.6
CC(=O)C1=C[C@H]1[N+](=O)[O-]: 112.9
C=C(/C=C/C=O)[N+](=O)[O-]: 90.6
O=[N+]([O-])C1C=COC=C1: 84.8
C=C[C@H](OC#N)C(=O)O: 29.0
NC(=O)[C@H]1C=C1C(=O)O: 27.4
N#C[C@H]1C(=O)OC[C@H]1O: 4.8
C=C[C@H](N=C=O)C(=O)O: 0.0

C10H7ClF3NO

O=C1N[C@H](Cl)[C@@H]1c1ccc(C(F)(F)F)cc1: 0.7
O=C1N[C@H](Cl)[C@H]1c1ccc(C(F)(F)F)cc1: 0.0

C8H14ClOP

C=CO[C@H](/C=C/CCl)P(C)C: 40.4
CP(C)[C@H]1CC[C@@H](CCl)C1=O: 0.0